Isomers, calculated (gas phase, 298.15 K)

**C12H13FO4 (±0.03 eV)**

| isomer | relative enthalpy (eV) |
| --- | --- |
| COc1ccc(CC(=O)OC(=O)CCF)cc1 | 0.658 |
| COC(=O)C[C@@H](OC(C)=O)c1ccc(F)cc1 | 0.000 |

**C12H19BrN4O (±0.03 eV)**

| isomer | relative enthalpy (eV) |
| --- | --- |
| C#Cc1c(NC)nc(Br)n1C(C)(C)C[C@@H](C)NO | 4.249 |
| C[C@@H](c1ncc[nH]1)[C@H](CBr)C(=O)N[C@@H]1CCCN1 | 0.000 |

**C3H7NO2S (±0.007 eV)**

| isomer | relative enthalpy (eV) |
| --- | --- |
| C[S@@](=O)[C@H]1O[C@@H]1N | 0.081 |
| C[S@@](=O)[C@@H]1O[C@H]1N | 0.040 |
| C[S@@](=O)[C@H]1O[C@H]1N | 0.033 |
| C[S@@](=O)[C@@H]1O[C@@H]1N | 0.000 |

**C5H5Cl (±0.007 eV)**

| isomer | relative enthalpy (eV) |
| --- | --- |
| CC#C/C=C/Cl | 0.016 |
| CC#C/C=C\Cl | 0.000 |